Computed reaction enthalpies from bond strengths (gas phase, 298.15 K, bond dissociation enthalpies in kJ/mol, from a machine-learned potential, ±1.9 kJ/mol):

N#CCN=CCCl + water (O) → OCN=CCCl + hydrogen cyanide (C#N)
Broken: C-C in N#CCN=CCCl 437.0, O-H in water (O) 496.4
Formed: C-O in OCN=CCCl 357.4, C-H in hydrogen cyanide (C#N) 528.3
ΔH = 933.4 - 885.7 = 47.7 kJ/mol

Sc1cnc(Cl)cn1 + hydrogen chloride (Cl) → Sc1ncc(Cl)nc1Cl + hydrogen ([H][H])
Broken: C-H in Sc1cnc(Cl)cn1 452.8, Cl-H in hydrogen chloride (Cl) 431.1
Formed: C-Cl in Sc1ncc(Cl)nc1Cl 387.5, H-H in hydrogen ([H][H]) 435.4
ΔH = 883.9 - 822.9 = 61.0 kJ/mol

C=C=CCC=O + hydrogen chloride (Cl) → C=C=CC(Cl)C=O + hydrogen ([H][H])
Broken: C-H in C=C=CCC=O 335.5, Cl-H in hydrogen chloride (Cl) 431.1
Formed: C-Cl in C=C=CC(Cl)C=O 260.1, H-H in hydrogen ([H][H]) 435.4
ΔH = 766.6 - 695.5 = 71.1 kJ/mol

C=CC=CS(C)=O + methane (C) → dimethyl sulfoxide (CS(C)=O) + 1,3-butadiene (C=CC=C)
Broken: S-C in C=CC=CS(C)=O 274.2, C-H in methane (C) 438.0
Formed: S-C in dimethyl sulfoxide (CS(C)=O) 227.0, C-H in 1,3-butadiene (C=CC=C) 467.6
ΔH = 712.2 - 694.6 = 17.6 kJ/mol